Tautomers (computed, gas phase, 298.15 K, ±1.5 to 3 kJ/mol):

tautomer A: tautomer B, ΔH (A to B) (kJ/mol), ΔG (A to B) (kJ/mol), B at equilibrium (%)
O=C(S)C=CC(O)F: OC(=S)C=CC(O)F, 11, 13, <1
CC(=O)OCNS(=O)(=O)c1cccc([N+](=O)[O-])c1: C=C(O)OCNS(=O)(=O)c1cccc([N+](=O)[O-])c1, 103, 107, <1
COCC(=O)NCCO: COC=C(O)NCCO, 112, 111, <1
COCC(=O)NCCO: COCC(O)=NCCO, 61, 62, <1
Oc1ccc2cc(F)oc2c1: O=C1C=Cc2cc(F)oc2C1, 62, 59, <1
CC(C)C1CCC(=O)C(CO)C1: CC(C)C1CCC(O)=C(CO)C1, 39, 39, <1
CC(C)C1CCC(=O)C(CO)C1: CC(C)C1CC=C(O)C(CO)C1, 45, 45, <1
CC(S)CC[N+](=O)[O-]: CC(S)CC=[N+]([O-])O, 49, 47, <1
N#Cc1c[nH]c(CN)n1: N#Cc1cnc(CN)[nH]1, 3, 3, 24
CC(=O)c1cccc(C(N)=O)n1: C=C(O)c1cccc(C(N)=O)n1, 40, 42, <1
CC(=O)c1cccc(C(N)=O)n1: C=C(O)c1cccc(C(=N)O)n1, 92, 97, <1
CC(=O)c1cccc(C(N)=O)n1: CC(=O)c1cccc(C(=N)O)n1, 49, 52, <1